## Isomers (calculated, isolated molecules, 298.15 K)

### C14H18N2O3 (±0.04 eV)

isomer,ΔH relative to the lowest isomer listed (eV)
CCO[C@@H]1C[C@@H](C(=O)O)C[C@H]1/N=C/c1ccccn1,0.000
COC(=O)[C@@H](c1cc(/C=N/O)ccn1)C1CCCC1,1.118
CC(=O)c1cc(C)ccc1[C@@H](NC1CCC1)[N+](=O)[O-],3.094

### C16H29NO (±0.012 eV)

isomer,ΔH relative to the lowest isomer listed (eV)
CC(C)[C@@]12CCCCC[C@@]13OCC[C@@H]3CCCN2,0.000
CC(C)[C@@]12CCCCC[C@@]13OCC[C@H]3CCCN2,0.109
CC(C)[C@@]12CCCCC[C@]13OCC[C@@H]3CCCN2,0.186
CC(C)[C@@]12CCCCC[C@]13OCC[C@H]3CCCN2,0.709

### C13H20N6O (±0.013 eV)

isomer,ΔH relative to the lowest isomer listed (eV)
C/C(=C/[C@@H]1CCNCN1)c1cnc([C@H](N)/C=N/O)cn1,0.000
C/C(=C/[C@@H]1CCNCN1)c1cnc([C@H](N)/C=N\O)cn1,0.002
C/C(=C/[C@@H]1CCNCN1)c1cnc([C@@H](N)/C=N/O)cn1,0.029
C/C(=C/[C@@H]1CCNCN1)c1cnc([C@@H](N)/C=N\O)cn1,0.174

### C10H7NO3S (±0.03 eV)

isomer,ΔH relative to the lowest isomer listed (eV)
CS(=O)(=O)c1ccc2cc(C#N)oc2c1,0.000
CS(=O)(=O)c1cc2ccc(C#N)cc2o1,0.061
O=Cc1nc(Cc2cocc2C=O)cs1,0.138
C[S@@](=O)C(=O)C(=O)c1ccc(C#N)cc1,0.699
O=[N+]([O-])c1ccc(-c2ccc(S)o2)cc1,2.133

### C6H9NO (±0.008 eV)

isomer,ΔH relative to the lowest isomer listed (eV)
C#CC/C=N/COC,0.000
C#CC/C=N\COC,0.168

### C4H7BN4O2 (±0.02 eV)

isomer,ΔH relative to the lowest isomer listed (eV)
NNc1ccc(B(O)O)nn1,0.000
NNc1cc(B(O)O)cnn1,0.258

### C9H14O (±0.009 eV)

isomer,ΔH relative to the lowest isomer listed (eV)
C#C[C@@H]1CCCC[C@H]1OC,0.000
C#C[C@@H]1CCCC[C@@H]1OC,0.017

### C14H12F2N6O (±0.014 eV)

isomer,ΔH relative to the lowest isomer listed (eV)
N[C@@H]1c2nnnc(Cc3ccc4nonc4c3)c2C[C@H]1C(F)F,0.000
N[C@@H]1c2nnnc(Cc3ccc4nonc4c3)c2C[C@@H]1C(F)F,0.047